**Bond dissociation enthalpies of O=Cc1ccc(F)cn1, calculated (isolated molecules, 298.15 K, ±2 kJ/mol)**

{"bond": "C-F", "radicals_formed": "O=Cc1cc[c]cn1 + [F]", "bond_dissociation_enthalpy_kj_per_mol": 526}
{"bond": "C-H", "radicals_formed": "O=Cc1[c]cc(F)cn1 + [H]", "bond_dissociation_enthalpy_kj_per_mol": 482}
{"bond": "C-H", "radicals_formed": "O=Cc1c[c]c(F)cn1 + [H]", "bond_dissociation_enthalpy_kj_per_mol": 481}
{"bond": "C-H", "radicals_formed": "O=Cc1ccc(F)[c]n1 + [H]", "bond_dissociation_enthalpy_kj_per_mol": 456}
{"bond": "C-C", "radicals_formed": "[CH]=O + Fc1cc[c]nc1", "bond_dissociation_enthalpy_kj_per_mol": 398}
{"bond": "C-H", "radicals_formed": "O=[C]c1ccc(F)cn1 + [H]", "bond_dissociation_enthalpy_kj_per_mol": 391}